**Calculated bond strengths of C=CC=C(C=O)C(F)F (isolated molecules, 298.15 K, ±0.5 kcal/mol)**

{"bond": "C-C", "radicals_formed": "vinyl radical ([CH]=C) + [CH]=C(C=O)C(F)F", "bond_dissociation_enthalpy_kcal_per_mol": 119.1}
{"bond": "C-H", "radicals_formed": "[CH]=CC=C(C=O)C(F)F + hydrogen atom ([H])", "bond_dissociation_enthalpy_kcal_per_mol": 112.9}
{"bond": "C-C", "radicals_formed": "C=CC=[C]C=O + F[CH]F", "bond_dissociation_enthalpy_kcal_per_mol": 105.1}
{"bond": "C-H", "radicals_formed": "C=C[C]=C(C=O)C(F)F + hydrogen atom ([H])", "bond_dissociation_enthalpy_kcal_per_mol": 103.0}
{"bond": "C-F", "radicals_formed": "C=CC=C([CH]F)C=O + fluorine atom ([F])", "bond_dissociation_enthalpy_kcal_per_mol": 101.3}
{"bond": "C-H", "radicals_formed": "C=[C]C=C(C=O)C(F)F + hydrogen atom ([H])", "bond_dissociation_enthalpy_kcal_per_mol": 98.1}
{"bond": "C-C", "radicals_formed": "C=CC=[C]C(F)F + formyl radical ([CH]=O)", "bond_dissociation_enthalpy_kcal_per_mol": 97.7}
{"bond": "C-H", "radicals_formed": "C=CC=C([C]=O)C(F)F + hydrogen atom ([H])", "bond_dissociation_enthalpy_kcal_per_mol": 91.1}
{"bond": "C-H", "radicals_formed": "C=CC=C(C=O)[C](F)F + hydrogen atom ([H])", "bond_dissociation_enthalpy_kcal_per_mol": 87.7}